# Proton affinities (computed, gas phase, 298.15 K, ±0.5 kcal/mol)

## CC(=O)OC=COCS

ion formed: atom | proton affinity (kcal/mol)
- CC(=[OH+])OC=COCS: O | 202.8
- CC(=O)OC=COC[SH2+]: S | 193.2
- CC(=O)[OH+]C=COCS: O | 183.1

## FC(F)C1NC1Cl

- FC(F)C1[NH2+]C1Cl: N | 202.7